Calculated forces (±0.2 kcal/mol/Å), one bond to hydrogen stretched or pressed. Atoms in the order of the SMILES, hydrogens last

molecule,bond,relaxed length (Å),length (Å),"force on H, away from its neighbour (kcal/mol/Å)",energy above the relaxed shape (kcal/mol)
N#C[C@](N)(CC1CCC1)B(O)O,C9–H23,1.087,1.306,-90.4,12.1